Reaction thermochemistry, calculated (gas phase, 298.15 K, from a machine-learned potential, ±0.03 eV)

reaction: reaction enthalpy (eV) | Gibbs energy of reaction (eV) | log10 K
- CCC=C=CCF + BrBr (bromine) -> CCC(Br)C(Br)=CCF: -1.687 | -1.168 | 19.7
- CCC=C=CCF + O (water) -> CCCC(O)=CCF: -1.155 | -0.637 | 10.8
- CCC=C=CCF + [H][H] (hydrogen) -> CCC=CCCF: -1.753 | -1.367 | 23.1
- CCC=C=CCF + C=CC=C (1,3-butadiene) -> CCC1CC=CCC1=CCF: -2.177 | -1.511 | 25.5
- CCC=C=CCF + ClCl (chlorine) -> CC(Cl)C=C=CCF + Cl (hydrogen chloride): -1.305 | -1.266 | 21.4
- CCC=C=CCF + C (methane) -> CC (ethane) + CC=C=CCF: 0.126 | 0.089 | -1.5
- CCC=C=CCF + C=CC=C (1,3-butadiene) -> CCC=C1CC=CCC1CF: -2.202 | -1.537 | 26.0
- CCC=C=CCF + C (methane) -> CC=C=CCC + CF (fluoromethane): 0.202 | 0.154 | -2.6
- CCC=C=CCc1ccc(Cl)cc1 + C=CC=C (1,3-butadiene) -> CCC1CC=CCC1=CCc1ccc(Cl)cc1: -2.207 | -1.520 | 25.7
- CCC=C=CCc1ccc(Cl)cc1 + BrBr (bromine) -> CCC(Br)C(Br)=CCc1ccc(Cl)cc1: -1.762 | -1.211 | 20.5
- CCC=C=CCc1ccc(Cl)cc1 + Cl (hydrogen chloride) -> CCC=CC(Cl)Cc1ccc(Cl)cc1: -1.166 | -0.687 | 11.6
- CCC=C=CCc1ccc(Cl)cc1 + O[N+](=O)[O-] (nitric acid) -> CCC=C=CCc1ccc(Cl)c([N+](=O)[O-])c1 + O (water): -1.076 | -1.000 | 16.9
- CCC=C=CCc1ccc(Cl)cc1 + [H][H] (hydrogen) -> CCC=CCCc1ccc(Cl)cc1: -1.726 | -1.318 | 22.3
- CCC=C=CCc1ccc(Cl)cc1 + [H][H] (hydrogen) -> CCCC=CCc1ccc(Cl)cc1: -1.713 | -1.322 | 22.3
- CCC=C=CCc1ccc(Cl)cc1 + ClCl (chlorine) -> CCC=C=CCc1ccc(Cl)cc1Cl + Cl (hydrogen chloride): -1.262 | -1.222 | 20.6
- CCC=C=CCc1ccc(Cl)cc1 + ClCl (chlorine) -> CC(Cl)C=C=CCc1ccc(Cl)cc1 + Cl (hydrogen chloride): -1.326 | -1.285 | 21.7
- CCC=C=C[Si](C)(C)C + Br (hydrogen bromide) -> CCC=C(Br)C[Si](C)(C)C: -1.102 | -0.608 | 10.3
- CCC=C=C[Si](C)(C)C + Cl (hydrogen chloride) -> CCCC(Cl)=C[Si](C)(C)C: -1.055 | -0.567 | 9.6
- CCC=C=C[Si](C)(C)C + Cl (hydrogen chloride) -> CCC=C(Cl)C[Si](C)(C)C: -1.052 | -0.565 | 9.5
- CCC=C=C[Si](C)(C)C + C=CC=C (1,3-butadiene) -> CCC1CC=CCC1=C[Si](C)(C)C: -2.023 | -1.346 | 22.8
- CCC=C=C[Si](C)(C)C + C=CC=C (1,3-butadiene) -> CCC=C1CC=CCC1[Si](C)(C)C: -1.939 | -1.269 | 21.4
- CCC=C=C[Si](C)(C)C + BrBr (bromine) -> CCC(Br)C(Br)=C[Si](C)(C)C: -1.601 | -1.067 | 18.0
- CCC=C=C[Si](C)(C)C + [H][H] (hydrogen) -> CCC=CC[Si](C)(C)C: -1.584 | -1.199 | 20.3
- CCC=C=C[Si](C)(C)C + BrBr (bromine) -> CCC=C(Br)C(Br)[Si](C)(C)C: -1.561 | -1.039 | 17.6
- CCC=C=Cc1ccncc1 + ClCl (chlorine) -> ClCCC=C=Cc1ccncc1 + Cl (hydrogen chloride): -1.241 | -1.199 | 20.3
- CCC=C=Cc1ccncc1 + Br (hydrogen bromide) -> CCC=C(Br)Cc1ccncc1: -1.090 | -0.601 | 10.2
- CCC=C=Cc1ccncc1 + Br (hydrogen bromide) -> CCC=CC(Br)c1ccncc1: -1.023 | -0.542 | 9.2
- CCC=C=Cc1ccncc1 + C=CC=C (1,3-butadiene) -> CCC=C1CC=CCC1c1ccncc1: -2.054 | -1.387 | 23.5
- CCC=C=Cc1ccncc1 + [H][H] (hydrogen) -> CCCC=Cc1ccncc1: -1.688 | -1.313 | 22.2
- CCC=C=Cc1ccncc1 + C (methane) -> C=C=CCC + Cc1ccncc1: 0.284 | 0.170 | -2.9
- CCC=C=Cc1ccncc1 + BrBr (bromine) -> CCC=C(Br)C(Br)c1ccncc1: -1.468 | -0.947 | 16.0
- CCC=C=Cc1ccncc1 + BrBr (bromine) -> CCC(Br)C(Br)=Cc1ccncc1: -1.592 | -1.053 | 17.8
- CCCC=C=CF + BrBr (bromine) -> CCCC=C(Br)C(F)Br: -1.801 | -1.269 | 21.5
- CCCC=C=CF + Br (hydrogen bromide) -> CCCC(Br)C=CF: -1.399 | -0.911 | 15.4
- CCCC=C=CF + Cl (hydrogen chloride) -> CCCC=C(Cl)CF: -1.299 | -0.808 | 13.6
- CCCC=C=CF + BrBr (bromine) -> CCCC(Br)C(Br)=CF: -1.771 | -1.244 | 21.0
- CCCC=C=CF + Cl (hydrogen chloride) -> CCCCC(Cl)=CF: -1.237 | -0.746 | 12.6
- CCCC=C=CF + ClCl (chlorine) -> CCC(Cl)C=C=CF + Cl (hydrogen chloride): -1.308 | -1.273 | 21.5
- CCCC=C=CF + Br (hydrogen bromide) -> CCCC=CC(F)Br: -1.379 | -0.889 | 15.0
- CCCC=C=CF + [H][H] (hydrogen) -> CCCC=CCF: -1.889 | -1.504 | 25.4
- CN(C)CC=C=CCCO + [H][H] (hydrogen) -> CN(C)CCC=CCCO: -1.732 | -1.339 | 22.6
- CN(C)CC=C=CCCO + C=CC=C (1,3-butadiene) -> CN(C)CC1CC=CCC1=CCCO: -2.106 | -1.467 | 24.8
- CN(C)CC=C=CCCO + BrBr (bromine) -> CN(C)CC(Br)C(Br)=CCCO: -1.549 | -1.085 | 18.3
- CN(C)CC=C=CCCO + C (methane) -> C=C=CCCO + CCN(C)C: 0.373 | 0.215 | -3.6
- CN(C)CC=C=CCCO + BrBr (bromine) -> CN(C)CC=C(Br)C(Br)CCO: -1.555 | -1.072 | 18.1
- CN(C)CC=C=CCCO + C (methane) -> CC=C=CCCO + CN(C)C (trimethylamine): 0.290 | 0.168 | -2.8
- CN(C)CC=C=CCCO + ClCl (chlorine) -> CN(CCl)CC=C=CCCO + Cl (hydrogen chloride): -1.478 | -1.455 | 24.6
- CN(C)CC=C=CCCO + O (water) -> CN(C)CCC(O)=CCCO: -1.165 | -0.646 | 10.9
- COC(=O)C=C=CCO + C (methane) -> CC=C=CC(=O)OC + CO (methanol): 0.214 | 0.120 | -2.0
- COC(=O)C=C=CCO + ClCl (chlorine) -> COC(=O)C=C=CC(O)Cl + Cl (hydrogen chloride): -1.388 | -1.356 | 22.9
- COC(=O)C=C=CCO + BrBr (bromine) -> COC(=O)C=C(Br)C(Br)CO: -1.651 | -1.115 | 18.8
- COC(=O)C=C=CCO + Br (hydrogen bromide) -> COC(=O)CC(Br)=CCO: -1.168 | -0.650 | 11.0
- COC(=O)C=C=CCO -> COC(=O)C=C=CC=O + [H][H] (hydrogen): 0.659 | 0.286 | -4.8
- COC(=O)C=C=CCO + O (water) -> CO (methanol) + O=C(O)C=C=CCO: 0.211 | 0.158 | -2.7
- COC(=O)C=C=CCO + O (water) -> COC(=O)C=CC(O)CO: -1.048 | -0.492 | 8.3
- COC(=O)C=C=CCO + O (water) -> COC(=O)CC(O)=CCO: -1.193 | -0.665 | 11.2
- COC(=O)C=C=CCS(C)=O + ClCl (chlorine) -> COC(=O)C=C=CC(Cl)S(C)=O + Cl (hydrogen chloride): -1.150 | -1.119 | 18.9
- COC(=O)C=C=CCS(C)=O + [H][H] (hydrogen) -> COC(=O)CC=CCS(C)=O: -1.712 | -1.331 | 22.5
- COC(=O)C=C=CCS(C)=O + BrBr (bromine) -> COC(=O)C=C(Br)C(Br)CS(C)=O: -1.476 | -0.954 | 16.1
- COC(=O)C=C=CCS(C)=O + C=CC=C (1,3-butadiene) -> COC(=O)C=C1CC=CCC1CS(C)=O: -2.234 | -1.580 | 26.7
- COC(=O)C=C=CCS(C)=O + Cl (hydrogen chloride) -> COC(=O)C(Cl)C=CCS(C)=O: -0.923 | -0.423 | 7.1
- COC(=O)C=C=CCS(C)=O + O (water) -> COC(=O)C=C(O)CCS(C)=O: -1.563 | -1.037 | 17.5
- COC(=O)C=C=CCS(C)=O + Cl (hydrogen chloride) -> COC(=O)CC(Cl)=CCS(C)=O: -1.151 | -0.664 | 11.2
- COC(=O)C=C=CCS(C)=O + [H][H] (hydrogen) -> COC(=O)C=CCCS(C)=O: -1.723 | -1.352 | 22.9